Computed heats of reaction (gas phase, 298.15 K, ±3 kJ/mol)

reaction: type; reaction enthalpy (kJ/mol)
C=CCCC(=O)N=C + chlorine (ClCl) = C=CC(Cl)CC(=O)N=C + hydrogen chloride (Cl): chlorination of a saturated carbon; -124.8
C=CCCC(=O)N=C + methane (C) = 1-butene (C=CCC) + C=NC(C)=O: exchange of groups with methane; 12.4
C=CCCC(=O)N=CCCO + methane (C) = C=CCCC(=O)N=CC + ethanol (CCO): exchange of groups with methane; 19.3
C=CCCC(=O)N=CCCO + 1,3-butadiene (C=CC=C) = O=C(CCC1CC=CCC1)N=CCCO: Diels-Alder reaction with 1,3-butadiene; -163.6
C=CCCC(=O)N=Cc1ccc(N)cc1 + hydrogen chloride (Cl) = Nc1ccc(C=NC(=O)CCCCCl)cc1: addition of hydrogen chloride to the C=C bond; -62.4
C=CCCC(=O)N=Cc1ccc(N)cc1 + hydrogen bromide (Br) = CC(Br)CCC(=O)N=Cc1ccc(N)cc1: addition of hydrogen bromide to the C=C bond; -87.0